## Calculated geometry and vibrations of C=C(CO/C=C\C(F)F)c1ccco1, C10H10F2O2 (gas phase, Å, at the energy minimum)

Vibrational wavenumbers, cm⁻¹: 11, 24, 36, 59, 92, 125, 169, 187, 255, 267, 360, 371, 443, 473, 545, 567, 598, 602, 611, 674, 732, 751, 762, 772, 831, 884, 899, 922, 927, 942, 950, 978, 1029, 1040, 1076, 1106, 1112, 1124, 1148, 1176, 1208, 1248, 1259, 1312, 1360, 1370, 1379, 1394, 1435, 1445, 1474, 1506, 1532, 1608, 1688, 1729, 3044, 3120, 3134, 3158, 3160, 3224, 3254, 3261, 3272, 3294
Zero-point energy: 115.1 kcal/mol
Entropy at 298.15 K (vibrations below 60 cm^-1 counted as 60): 484.2 J/(mol K)
Rotational constants (GHz): 0.985, 0.418, 0.336

24
C=C(CO/C=C\C(F)F)c1ccco1 C10H10F2O2
C -0.1809 -0.8542 2.6276
C 0.1384 -0.9711 1.3318
C -0.7416 -1.7373 0.3864
O -1.2324 -0.9228 -0.6811
C -2.0999 0.0412 -0.2861
C -2.3428 1.1249 -1.0211
C -1.6307 1.4116 -2.2879
F -1.1617 2.6920 -2.2778
F -2.4834 1.3311 -3.3514
C 1.3327 -0.3810 0.7580
C 1.8339 -0.3741 -0.5102
C 3.0533 0.3691 -0.4587
C 3.1975 0.7584 0.8310
O 2.1614 0.3132 1.5883
H -1.0817 -1.3099 3.0133
H 0.4519 -0.3138 3.3154
H -0.1900 -2.5358 -0.1050
H -1.5802 -2.1719 0.9346
H -2.6080 -0.1362 0.6551
H -3.0871 1.8346 -0.6947
H -0.7946 0.7436 -2.4757
H 1.3785 -0.8298 -1.3712
H 3.7240 0.5872 -1.2701
H 3.9433 1.3312 1.3496